Acidities, computed (gas phase, 298.15 K, ±0.5 kcal/mol):

CS(=O)(=O)c1cc(C=O)n[nH]1:

{"ion_formed": "CS(=O)(=O)c1cc(C=O)n[n-]1", "atom": "N", "deprotonation_enthalpy_kcal_per_mol": 322.1}
{"ion_formed": "[CH2-]S(=O)(=O)c1cc(C=O)n[nH]1", "atom": "C", "deprotonation_enthalpy_kcal_per_mol": 349.0}

CC1CCCC(C#N)C1:

{"ion_formed": "CC1CCC[C-](C#N)C1", "atom": "C", "deprotonation_enthalpy_kcal_per_mol": 374.8}